## Conformers (calculated, gas phase, atoms numbered as in the SMILES, hydrogens last, from a machine-learned potential, ±0.004 eV)

### CC(C)[C@@H]1CCN(C(C)C)C1

conformer  shape                               ΔE (eV)
1          C1-C2-C4-C5 174°; C6-N7-C8-C9 62°   0.000
2          C1-C2-C4-C5 61°; C6-N7-C8-C9 -59°   0.031
3          C1-C2-C4-C5 67°; C6-N7-C8-C9 -61°   0.038
4          C1-C2-C4-C5 57°; C6-N7-C8-C9 -178°  0.055
5          C1-C2-C4-C5 -72°; C6-N7-C8-C9 60°   0.058

### NCC[C@@H](Cl)CF

conformer  shape                                                                   ΔE (eV)
1          H8-N1-C2-C3 161°; N1-C2-C3-C4 53°; C2-C3-C4-Cl5 59°; C3-C4-C6-F7 62°    0.000
2          H8-N1-C2-C3 -68°; N1-C2-C3-C4 178°; C2-C3-C4-Cl5 67°; C3-C4-C6-F7 63°   0.015
3          H8-N1-C2-C3 51°; N1-C2-C3-C4 61°; C2-C3-C4-Cl5 65°; C3-C4-C6-F7 63°     0.017
4          H8-N1-C2-C3 -59°; N1-C2-C3-C4 -67°; C2-C3-C4-Cl5 -57°; C3-C4-C6-F7 57°  0.033
5          H8-N1-C2-C3 66°; N1-C2-C3-C4 177°; C2-C3-C4-Cl5 -64°; C3-C4-C6-F7 56°   0.053

### NNc1nsc(C=O)c1/N=N\c1nc(CCCC2SCCS2)n[nH]1

conformer  shape                                                                                                                        ΔE (eV)
1          H25-N1-N2-C3 -17°; N1-N2-C3-N4 -6°; S5-C6-C7-O8 6°; C6-C9-N10-N11 133°; N10-N11-C12-N13 2°; hydrogen bond N2-H···N13 2.18 Å  0.000
2          H25-N1-N2-C3 90°; N1-N2-C3-N4 -8°; S5-C6-C7-O8 2°; C6-C9-N10-N11 105°; N10-N11-C12-N13 27°                                   0.019
3          H25-N1-N2-C3 30°; N1-N2-C3-N4 17°; S5-C6-C7-O8 179°; C6-C9-N10-N11 61°; N10-N11-C12-N13 21°                                  0.024

### C[C@@H](c1ccnc(F)n1)c1nnno1

conformer  shape                                  ΔE (eV)
1          C1-C2-C3-C4 89°; C1-C2-C10-N11 -32°    0.000
2          C1-C2-C3-C4 -156°; C1-C2-C10-N11 126°  0.036
3          C1-C2-C3-C4 -176°; C1-C2-C10-N11 -27°  0.065

### O=C(CCl)C(=O)c1ccncc1

conformer  shape                                                  ΔE (eV)
1          O1-C2-C3-Cl4 118°; O1-C2-C5-O6 134°; C2-C5-C7-C8 -11°  0.000
2          O1-C2-C3-Cl4 5°; O1-C2-C5-O6 150°; C2-C5-C7-C8 -11°    0.040
3          O1-C2-C3-Cl4 -58°; O1-C2-C5-O6 154°; C2-C5-C7-C8 -18°  0.127

### NCc1oncc1[N+](=O)[O-]

conformer  shape                                                  ΔE (eV)
1          H11-N1-C2-C3 -63°; N1-C2-C3-O4 -110°; C6-C7-N8-O9 -3°  0.000
2          H11-N1-C2-C3 -166°; N1-C2-C3-O4 110°; C6-C7-N8-O9 2°   0.039